Computed electron affinities of radicals (gas phase, 298.15 K, ±1.8 kJ/mol):

radical: anion | electron affinity (kJ/mol)
- [CH2]C(=O)C(F)(F)F: [CH2-]C(=O)C(F)(F)F | 253
- [CH2]C(=O)C(N)=O: [CH2-]C(=O)C(N)=O | 226
- CC(=O)C([NH])=O: CC(=O)C([NH-])=O | 315
- [CH2]C(=O)CB(O)O: [CH2-]C(=O)CB(O)O | 230
- CC(=O)[CH]B(O)O: CC(=O)[CH-]B(O)O | 248
- CC(=O)CB([O])O: CC(=O)CB([O-])O | 330
- [CH2]C(=O)CC(=O)C#N: [CH2-]C(=O)CC(=O)C#N | 257
- CC(=O)[CH]C(=O)C#N: CC(=O)[CH-]C(=O)C#N | 357
- CC(=O)[CH]C(=O)S: CC(=O)[CH-]C(=O)S | 303
- CC(=O)CC(=O)[S]: CC(=O)CC(=O)[S-] | 313
- [CH2]C(=O)CC(N)=O: [CH2-]C(=O)CC(N)=O | 241
- CC(=O)[CH]C(N)=O: CC(=O)[CH-]C(N)=O | 268
- CC(=O)CC([NH])=O: CC(=O)CC([NH-])=O | 309
- [CH2]C(=O)CCl: [CH2-]C(=O)CCl | 214
- CC(=O)[CH]Cl: CC(=O)[CH-]Cl | 191
- [CH2]C(=O)CF: [CH2-]C(=O)CF | 201
- CC(=O)[CH]F: CC(=O)[CH-]F | 164
- [CH2]C(=O)CN: [CH2-]C(=O)CN | 191
- CC(=O)C[NH]: CC(=O)C[NH-] | 117
- [CH2]C(=O)F: [CH2-]C(=O)F | 212
- [CH2]C(=O)N(C)C: [CH2-]C(=O)N(C)C | 151